Geometry and vibrations, calculated (gas phase, Å, at the energy minimum)

**C#C[C@@H]1C[C@@]1(Cc1ccccc1F)[P@@](C)CC, C15H18FP**

Frequencies (harmonic, cm-1): 42, 52, 62, 79, 93, 119, 134, 164, 168, 182, 204, 227, 240, 254, 287, 300, 316, 335, 356, 403, 445, 470, 499, 519, 539, 548, 605, 617, 659, 662, 681, 717, 740, 759, 772, 789, 800, 820, 857, 877, 884, 899, 938, 948, 969, 995, 1000, 1003, 1013, 1031, 1057, 1068, 1077, 1121, 1138, 1169, 1180, 1206, 1255, 1264, 1269, 1280, 1289, 1317, 1324, 1331, 1369, 1387, 1415, 1465, 1468, 1475, 1484, 1489, 1491, 1506, 1510, 1534, 1632, 1663, 2170, 3034, 3034, 3035, 3036, 3083, 3100, 3111, 3114, 3117, 3132, 3137, 3157, 3188, 3199, 3208, 3217, 3233, 3460
Zero-point energy: 754 kJ/mol
Entropy at 298.15 K (vibrations below 60 cm^-1 counted as 60): 562.0 J/(mol K)
Rotational constants (GHz): 0.509, 0.404, 0.291

35
C#C[C@@H]1C[C@@]1(Cc1ccccc1F)[P@@](C)CC
C 2.6667 2.0398 2.4444
C 1.5739 2.1131 1.9371
C 0.2726 2.1995 1.3326
C -0.9231 1.6952 2.0956
C -0.4668 0.9405 0.8696
C 0.1576 -0.4189 1.1478
C 1.0171 -0.9758 0.0429
C 2.1344 -0.2917 -0.4435
C 2.9008 -0.8010 -1.4831
C 2.5674 -2.0210 -2.0640
C 1.4742 -2.7337 -1.5903
C 0.7345 -2.1990 -0.5495
F -0.3247 -2.9116 -0.1077
P -1.5635 1.2687 -0.5700
C -0.5209 0.9570 -2.0505
C -2.5913 -0.2588 -0.5810
C -3.5287 -0.3391 0.6196
H 3.6254 1.9811 2.8968
H 0.1122 3.0826 0.7280
H -1.8298 2.2787 2.0342
H -0.7220 1.2338 3.0522
H -0.6400 -1.1264 1.3721
H 0.7649 -0.3335 2.0531
H 2.3952 0.6577 0.0031
H 3.7554 -0.2458 -1.8417
H 3.1560 -2.4202 -2.8773
H 1.1865 -3.6867 -2.0086
H 0.3463 1.6166 -2.0330
H -0.1792 -0.0720 -2.1450
H -1.1194 1.2158 -2.9246
H -1.9580 -1.1461 -0.6382
H -3.1702 -0.2228 -1.5072
H -4.1539 -1.2294 0.5682
H -4.1810 0.5329 0.6637
H -2.9689 -0.3796 1.5542

**C#C[C@@H]1C[C@]1(Cc1ccccc1F)[P@@](C)CC, C15H18FP**

Frequencies (harmonic, cm-1): 21, 49, 59, 71, 85, 108, 124, 155, 162, 182, 189, 200, 228, 261, 292, 299, 325, 329, 346, 397, 445, 471, 516, 532, 541, 554, 592, 618, 636, 649, 675, 716, 742, 759, 771, 777, 793, 840, 870, 880, 884, 889, 898, 958, 965, 994, 996, 1004, 1011, 1055, 1067, 1070, 1084, 1125, 1134, 1170, 1192, 1209, 1239, 1260, 1267, 1270, 1283, 1310, 1323, 1348, 1359, 1397, 1418, 1468, 1471, 1480, 1485, 1488, 1496, 1504, 1506, 1533, 1634, 1663, 2174, 3026, 3029, 3037, 3048, 3070, 3097, 3109, 3115, 3119, 3124, 3140, 3158, 3174, 3195, 3208, 3218, 3234, 3465
Zero-point energy: 753 kJ/mol
Entropy at 298.15 K (vibrations below 60 cm^-1 counted as 60): 568.7 J/(mol K)
Rotational constants (GHz): 0.678, 0.284, 0.252

35
C#C[C@@H]1C[C@]1(Cc1ccccc1F)[P@@](C)CC
C 3.6225 1.5697 -1.1384
C 2.7047 1.0766 -0.5302
C 1.6121 0.5193 0.2212
C 1.5651 -0.9475 0.5578
C 0.5618 -0.3852 -0.4152
C -0.8878 -0.1708 0.0172
C -1.0986 0.0392 1.4894
C -1.1823 1.3113 2.0567
C -1.3747 1.4874 3.4224
C -1.4912 0.3799 4.2547
C -1.4189 -0.9011 3.7194
C -1.2259 -1.0382 2.3575
F -1.1614 -2.2826 1.8448
P 0.8699 -0.9156 -2.1472
C -0.1031 -2.4757 -2.1741
C -0.2854 0.1777 -3.0791
C 0.1500 1.6394 -3.0497
H 4.4316 1.9870 -1.6837
H 1.2264 1.1735 0.9924
H 2.3542 -1.5640 0.1512
H 1.2305 -1.2117 1.5501
H -1.4751 -1.0337 -0.2973
H -1.2822 0.6990 -0.5110
H -1.1016 2.1743 1.4079
H -1.4359 2.4843 3.8336
H -1.6428 0.5085 5.3164
H -1.5116 -1.7841 4.3340
H -0.0084 -2.9214 -3.1639
H 0.3174 -3.1732 -1.4503
H -1.1626 -2.3362 -1.9579
H -0.2868 -0.1928 -4.1070
H -1.3063 0.0662 -2.7055
H 1.1609 1.7519 -3.4392
H -0.5195 2.2587 -3.6455
H 0.1548 2.0299 -2.0317

**C#C[C@@H]1C[C@]1(Cc1ccccc1F)[P@](C)CC, C15H18FP**

Frequencies (harmonic, cm-1): 23, 48, 59, 71, 90, 109, 121, 159, 170, 186, 192, 193, 226, 266, 291, 303, 320, 336, 347, 396, 443, 475, 514, 534, 540, 549, 592, 620, 634, 649, 674, 718, 741, 762, 771, 782, 792, 847, 869, 881, 884, 890, 905, 955, 963, 995, 996, 1002, 1013, 1054, 1064, 1066, 1081, 1125, 1139, 1170, 1190, 1208, 1242, 1260, 1268, 1269, 1282, 1310, 1322, 1347, 1359, 1394, 1415, 1468, 1473, 1476, 1483, 1488, 1496, 1506, 1510, 1532, 1634, 1662, 2173, 3029, 3030, 3034, 3048, 3072, 3097, 3107, 3113, 3115, 3129, 3136, 3170, 3173, 3196, 3208, 3218, 3232, 3464
Zero-point energy: 753 kJ/mol
Entropy at 298.15 K (vibrations below 60 cm^-1 counted as 60): 567.5 J/(mol K)
Rotational constants (GHz): 0.640, 0.297, 0.256

35
C#C[C@@H]1C[C@]1(Cc1ccccc1F)[P@](C)CC
C 1.5934 -0.5458 -3.8431
C 0.9039 -0.5486 -2.8532
C 0.0786 -0.5938 -1.6751
C -1.0333 0.4017 -1.4699
C 0.1845 0.4663 -0.5851
C 0.0618 0.0246 0.8726
C -0.7327 -1.2291 1.1027
C -2.1020 -1.2061 1.3710
C -2.8233 -2.3779 1.5708
C -2.1782 -3.6081 1.5115
C -0.8127 -3.6645 1.2563
C -0.1282 -2.4798 1.0586
F 1.1940 -2.5411 0.8097
P 1.3420 1.8435 -0.9699
C 2.9343 1.0946 -0.4445
C 1.0358 2.9625 0.4643
C -0.3472 3.6034 0.4078
H 2.1953 -0.5269 -4.7171
H -0.1267 -1.5950 -1.3215
H -1.1450 1.1723 -2.2185
H -1.9496 0.0150 -1.0466
H 1.0619 -0.1152 1.2833
H -0.4093 0.8314 1.4365
H -2.6026 -0.2479 1.4302
H -3.8826 -2.3303 1.7766
H -2.7312 -4.5226 1.6677
H -0.2774 -4.6010 1.2087
H 3.7207 1.8428 -0.5425
H 3.1684 0.2659 -1.1116
H 2.9237 0.7350 0.5847
H 1.8064 3.7349 0.4060
H 1.1875 2.4392 1.4111
H -0.4867 4.3124 1.2229
H -0.4885 4.1359 -0.5326
H -1.1347 2.8523 0.4784